**Bonds broken and formed (calculated, isolated molecules, 298.15 K, bond dissociation enthalpies in kJ/mol, ±3 kJ/mol)**

COC(=O)c1ccc(C2CC2)cc1C(=O)OC + chlorine, ClCl → COC(=O)c1ccc(C2CC2)cc1C(=O)OCCl + hydrogen chloride, Cl
Broken: C-H in COC(=O)c1ccc(C2CC2)cc1C(=O)OC 413.5, Cl-Cl in chlorine, ClCl 242.0
Formed: C-Cl in COC(=O)c1ccc(C2CC2)cc1C(=O)OCCl 340.8, H-Cl in hydrogen chloride, Cl 431.1
ΔH = 655.5 - 771.9 = -116.4 kJ/mol